## Geometry and vibrations (calculated, isolated molecules, Å, at the energy minimum)

### C/N=C\Cc1ccc(N)cc1, C9H12N2

23
C/N=C\Cc1ccc(N)cc1
H 0.2294 0.0058 4.2207
H 0.2486 0.7996 1.9511
C 1.2002 -0.1251 -0.5110
C -0.5440 -1.1784 1.8786
C -0.4627 0.2344 1.3430
H -1.9444 1.0554 -0.8044
N -0.6715 -1.5253 3.0945
C 1.5798 -0.0893 -1.8442
H -1.0465 -0.8932 5.0413
C -0.0689 0.2901 -0.1058
H -1.4622 0.3163 3.8176
H -0.4845 -1.9780 1.1423
C 0.6906 0.3627 -2.8218
H 2.5743 -0.4055 -2.1321
H 0.3348 0.4349 -4.8171
H -1.4318 0.7207 1.4846
C -0.9506 0.7326 -1.0874
H -1.2836 1.1294 -3.1697
N 1.0935 0.4645 -4.1566
H 1.9076 -0.4791 0.2290
C -0.5820 0.7723 -2.4268
H 1.8218 -0.1803 -4.4151
C -0.7479 -0.4646 4.0893

Harmonic vibrations (cm^-1): 20, 28, 74, 81, 190, 225, 270, 290, 372, 402, 415, 434, 480, 537, 612, 641, 652, 732, 771, 804, 830, 844, 865, 947, 969, 970, 985, 1035, 1071, 1094, 1115, 1144, 1160, 1199, 1201, 1236, 1305, 1314, 1342, 1359, 1403, 1432, 1460, 1473, 1490, 1519, 1562, 1634, 1658, 1677, 1699, 3012, 3025, 3062, 3076, 3104, 3133, 3164, 3167, 3181, 3184, 3565, 3667
Zero-point energy: 122.0 kcal/mol
Entropy at 298.15 K (vibrations below 60 cm^-1 counted as 60): 434.8 J/(mol K)
Rotational constants (GHz): 4.003, 0.462, 0.434

### C/N=C/Cc1ccncc1, C8H10N2

20
C/N=C/Cc1ccncc1
C -0.4551 -0.7758 -1.0266
C -0.9380 2.5124 0.7893
H 3.8481 -0.7017 -0.3950
C 3.1674 -1.5406 -0.5308
H -0.3003 -0.4013 -2.0373
C -2.6424 1.1470 1.4149
H -2.7096 -0.8275 0.5741
H 0.5102 1.7469 -0.5997
C -0.3937 1.5431 -0.0413
H -0.4632 3.4810 0.8787
H 3.0041 -2.0304 0.4347
H 0.8573 -1.7559 0.4736
N 1.9427 -1.0572 -1.1400
H -3.5389 1.0125 2.0067
H 3.6472 -2.2412 -1.2123
C 0.8664 -1.2529 -0.5016
C -2.1753 0.1125 0.6106
C -1.0249 0.3053 -0.1446
N -2.0473 2.3361 1.5151
H -1.1546 -1.6124 -1.0685

Harmonic vibrations (cm^-1): 24, 48, 111, 206, 216, 272, 329, 344, 384, 477, 567, 596, 678, 757, 812, 836, 877, 890, 974, 981, 1005, 1009, 1041, 1088, 1092, 1106, 1142, 1158, 1217, 1233, 1244, 1271, 1318, 1371, 1390, 1444, 1446, 1479, 1490, 1508, 1531, 1612, 1647, 1728, 2998, 3002, 3052, 3096, 3115, 3119, 3169, 3172, 3189, 3192
Zero-point energy: 104.4 kcal/mol
Entropy at 298.15 K (vibrations below 60 cm^-1 counted as 60): 400.5 J/(mol K)
Rotational constants (GHz): 3.433, 0.674, 0.609

### BrC(Br)C[C@H]1CO1, C4H6Br2O

13
BrC(Br)C[C@H]1CO1
Br 0.3446 -0.0515 -2.8767
H 0.0017 -0.3566 2.4585
C 0.0822 -1.1424 1.7181
Br -0.5487 2.7876 -1.7727
H 1.3659 0.9743 -0.2465
C 0.2690 -0.7806 0.3158
C 0.3315 0.6592 -0.1058
H 0.4386 -2.0999 2.0732
H -1.4684 0.5424 -1.3117
C -0.4469 0.8961 -1.3825
O -1.0087 -1.2114 0.7948
H 0.7538 -1.4954 -0.3383
H -0.1146 1.2783 0.6738

Harmonic vibrations (cm^-1): 57, 82, 133, 168, 248, 276, 434, 453, 588, 712, 794, 882, 934, 952, 1072, 1103, 1119, 1165, 1175, 1194, 1222, 1290, 1293, 1353, 1453, 1467, 1535, 3054, 3109, 3116, 3154, 3162, 3212
Zero-point energy: 60.0 kcal/mol
Entropy at 298.15 K (vibrations below 60 cm^-1 counted as 60): 391.3 J/(mol K)
Rotational constants (GHz): 1.291, 0.744, 0.497

### BrC(Br)Cc1ccncc1, C7H7Br2N

17
BrC(Br)Cc1ccncc1
H 1.6126 1.3584 -0.3672
H -0.8654 -0.7657 3.2466
H -0.5444 1.2845 -1.7559
Br -0.4960 -2.5283 -1.5802
C -0.8982 -0.3062 1.1489
N 0.8446 0.2398 2.7126
C 1.0300 0.8659 0.4008
C -0.0782 -0.7353 -2.1752
C -0.7418 0.3134 -1.2988
H -1.8186 0.1510 -1.3084
H 2.4615 1.2565 1.9539
H 1.0031 -0.6640 -2.1640
C -0.3381 -0.3060 2.4209
H -1.8588 -0.7714 0.9776
C 1.5062 0.8130 1.7044
C -0.2038 0.2935 0.1047
Br -0.6147 -0.4994 -4.0206

Harmonic vibrations (cm^-1): 30, 58, 72, 161, 172, 228, 325, 366, 384, 512, 548, 600, 678, 702, 761, 815, 862, 884, 941, 980, 1004, 1009, 1057, 1092, 1106, 1161, 1183, 1237, 1246, 1267, 1294, 1352, 1374, 1446, 1481, 1532, 1613, 1648, 3055, 3113, 3152, 3170, 3176, 3186, 3199
Zero-point energy: 79.0 kcal/mol
Entropy at 298.15 K (vibrations below 60 cm^-1 counted as 60): 426.6 J/(mol K)
Rotational constants (GHz): 1.241, 0.360, 0.299

### Br[C@H](CC1CCC1)C1CCC1, C10H17Br

28
Br[C@H](CC1CCC1)C1CCC1
C -0.1129 -2.8394 -1.6313
H -0.4334 -3.0720 -2.6430
H -0.5124 3.0842 3.2590
H 0.0246 4.0391 0.5238
C 0.2195 0.9001 -0.3852
C 1.2412 -3.3987 -1.1414
H -1.4843 2.1933 -0.1959
H 0.8942 -1.0069 -2.2546
H -0.3914 0.7840 2.2831
C 1.4898 -2.0532 -0.4266
Br -1.9738 -0.0434 -1.9777
C 0.0436 3.0927 1.0597
H -0.9198 -3.0806 -0.9382
C -0.9087 2.9097 2.2618
H 1.0922 0.6268 0.2197
C -0.4850 -0.3947 -0.7391
H 1.1276 -2.0806 0.6026
H 2.4944 -1.6367 -0.4404
C 0.4250 -1.4197 -1.3595
H 1.2280 -4.2991 -0.5326
C -1.1179 1.4478 1.8093
H -2.1120 1.0157 1.9040
H 1.9336 -3.5393 -1.9695
H 1.0723 2.8584 1.3379
H -0.9783 -0.8154 0.1375
H -1.8196 3.4918 2.1330
H 0.5953 1.3673 -1.2991
C -0.6320 1.8687 0.4027

Harmonic vibrations (cm^-1): 39, 57, 87, 88, 126, 143, 162, 268, 282, 312, 331, 425, 492, 615, 625, 659, 770, 787, 788, 809, 886, 908, 914, 937, 940, 961, 963, 986, 987, 1026, 1045, 1080, 1112, 1134, 1143, 1173, 1200, 1206, 1214, 1223, 1248, 1257, 1259, 1260, 1266, 1269, 1273, 1287, 1290, 1301, 1308, 1361, 1394, 1416, 1473, 1481, 1483, 1490, 1491, 1516, 1518, 3004, 3041, 3048, 3049, 3055, 3058, 3062, 3069, 3071, 3072, 3083, 3110, 3115, 3116, 3126, 3132, 3138
Zero-point energy: 157.1 kcal/mol
Entropy at 298.15 K (vibrations below 60 cm^-1 counted as 60): 460.4 J/(mol K)
Rotational constants (GHz): 1.001, 0.491, 0.360